## Binding of pairs of molecules (computed, isolated molecules, best geometry found, against the relaxed molecules far apart, ±0.1 kcal/mol)

pair                      interaction energy (kcal/mol)  closest contact
CC(C)=N with ethane (CC)  -2.1                           H···H 2.60 Å